Deprotonation enthalpies (computed, isolated molecules, 298.15 K, ±0.02 eV)

Oc1cccc(CCC2CC2)c1

ion formed: atom | deprotonation enthalpy (eV)
[O-]c1cccc(CCC2CC2)c1: O | 15.109

Oc1cccc(CCCc2ccccc2)c1

[O-]c1cccc(CCCc2ccccc2)c1: O | 15.037

Oc1cccc(CCF)c1

[O-]c1cccc(CCF)c1: O | 14.947

Oc1cccc(CCS)c1

[O-]c1cccc(CCS)c1: O | 14.965
Oc1cccc(CC[S-])c1: S | 15.122

SCCc1cccc(-c2ccccc2)c1

[S-]CCc1cccc(-c2ccccc2)c1: S | 15.117

SCCc1cccc(Br)c1

[S-]CCc1cccc(Br)c1: S | 15.100

SCCc1cccc(Cc2ccccc2)c1

[S-]CCc1cccc(Cc2ccccc2)c1: S | 15.240

Sc1cccc(CCBr)c1

[S-]c1cccc(CCBr)c1: S | 14.525

Sc1cccc(CCCc2ccccc2)c1

[S-]c1cccc(CCCc2ccccc2)c1: S | 14.642